# Reaction energies, calculated (isolated molecules, 298.15 K, ±2 kJ/mol)

reaction	heat of reaction (kJ/mol)	ΔG (kJ/mol)	log10 K
ethylamine, CCN + CSC(C)=O ⇌ CSC(=O)CCN + methane, C	-15.2	-3.3	0.6
NCCC(=O)SCCl + hydrogen chloride, Cl ⇌ CSC(=O)CCN + chlorine, ClCl	105.8	102.7	-18.0
CS(=O)C(=O)CCN + water, O ⇌ CSC(=O)CCN + hydrogen peroxide, OO	178.6	169.2	-29.6
CCCN + CSC=O ⇌ CSC(=O)CCN + methane, C	-45.9	-36.5	6.4